Computed conformers (gas phase, atoms numbered as in the SMILES, hydrogens last, from a machine-learned potential, ±0.004 eV)

C1=CC[C@@H](Oc2ccccc2)CC1

{"conformer": "1", "shape": "C3-C4-O5-C6 -160°; C4-O5-C6-C7 0°", "energy_above_the_lowest_ev": 0.000}
{"conformer": "2", "shape": "C3-C4-O5-C6 -76°; C4-O5-C6-C7 -5°", "energy_above_the_lowest_ev": 0.011}
{"conformer": "3", "shape": "C3-C4-O5-C6 -75°; C4-O5-C6-C7 174°", "energy_above_the_lowest_ev": 0.017}

C1=CC[C@@H](c2ccccc2)CC1

{"conformer": "1", "shape": "C3-C4-C5-C6 -113°", "energy_above_the_lowest_ev": 0.000}
{"conformer": "2", "shape": "C3-C4-C5-C6 -159°", "energy_above_the_lowest_ev": 0.032}

C1=CC[C@@H](c2ccncc2)CC1

{"conformer": "1", "shape": "C3-C4-C5-C6 -113°", "energy_above_the_lowest_ev": 0.000}
{"conformer": "2", "shape": "C3-C4-C5-C6 21°", "energy_above_the_lowest_ev": 0.024}

C=C(C)[C@@H]1C=CCC[C@@H]1C(=O)OC

{"conformer": "1", "shape": "C1-C2-C4-C5 -118°; C8-C9-C10-O11 -17°; C9-C10-O12-C13 175°", "energy_above_the_lowest_ev": 0.000}
{"conformer": "2", "shape": "C1-C2-C4-C5 29°; C8-C9-C10-O11 -16°; C9-C10-O12-C13 179°", "energy_above_the_lowest_ev": 0.030}
{"conformer": "3", "shape": "C1-C2-C4-C5 -124°; C8-C9-C10-O11 154°; C9-C10-O12-C13 -175°", "energy_above_the_lowest_ev": 0.053}
{"conformer": "4", "shape": "C1-C2-C4-C5 24°; C8-C9-C10-O11 -45°; C9-C10-O12-C13 175°", "energy_above_the_lowest_ev": 0.055}
{"conformer": "5", "shape": "C1-C2-C4-C5 32°; C8-C9-C10-O11 156°; C9-C10-O12-C13 -178°", "energy_above_the_lowest_ev": 0.057}

C=C(C)[C@@H]1C=CCC[C@@H]1C(C)C

{"conformer": "1", "shape": "C1-C2-C4-C5 -111°; C8-C9-C10-C11 50°", "energy_above_the_lowest_ev": 0.000}
{"conformer": "2", "shape": "C1-C2-C4-C5 -126°; C8-C9-C10-C11 81°", "energy_above_the_lowest_ev": 0.054}
{"conformer": "3", "shape": "C1-C2-C4-C5 98°; C8-C9-C10-C11 -175°", "energy_above_the_lowest_ev": 0.100}
{"conformer": "4", "shape": "C1-C2-C4-C5 16°; C8-C9-C10-C11 60°", "energy_above_the_lowest_ev": 0.110}

C=C(C)[C@@H]1C=CCC[C@H]1C(F)F

{"conformer": "1", "shape": "C1-C2-C4-C5 -119°; C8-C9-C10-F11 -61°", "energy_above_the_lowest_ev": 0.000}
{"conformer": "2", "shape": "C1-C2-C4-C5 24°; C8-C9-C10-F11 -54°", "energy_above_the_lowest_ev": 0.011}
{"conformer": "3", "shape": "C1-C2-C4-C5 -107°; C8-C9-C10-F11 -53°", "energy_above_the_lowest_ev": 0.065}
{"conformer": "4", "shape": "C1-C2-C4-C5 -113°; C8-C9-C10-F11 -170°", "energy_above_the_lowest_ev": 0.084}
{"conformer": "5", "shape": "C1-C2-C4-C5 -112°; C8-C9-C10-F11 66°", "energy_above_the_lowest_ev": 0.129}